Bond strengths (calculated, gas phase, 298.15 K, some bonds left out, machine-learned potential, ±0.5 kcal/mol)

**Cc1ccc(O)c(C)c1**

bond	radicals formed	bond dissociation enthalpy (kcal/mol)
C-H	Cc1c[c]c(O)c(C)c1 + [H] (hydrogen atom)	112.9
C-H	Cc1[c]cc(O)c(C)c1 + [H] (hydrogen atom)	112.8
C-H	Cc1[c]c(C)c(O)cc1 + [H] (hydrogen atom)	112.5
C-O	Cc1[c]ccc(C)c1 + [OH] (hydroxyl radical)	111.7
C-C	Cc1c[c]c(O)cc1 + [CH3] (methyl radical)	104.1
C-C	[CH3] (methyl radical) + Cc1c[c]ccc1O	103.5
C-H	[CH2]c1cc(C)ccc1O + [H] (hydrogen atom)	89.5
C-H	[CH2]c1ccc(O)c(C)c1 + [H] (hydrogen atom)	88.9
O-H	Cc1ccc([O])c(C)c1 + [H] (hydrogen atom)	84.1

**CC#CC1CCC(c2ccc(Cl)cc2)C1=O**

bond	radicals formed	bond dissociation enthalpy (kcal/mol)
C-C	[CH3] (methyl radical) + [C]#CC1CCC(c2ccc(Cl)cc2)C1=O	125.8
C-C	[C]#CC + O=C1[CH]CCC1c1ccc(Cl)cc1	115.0
C-H	CC#CC1CCC(c2c[c]c(Cl)cc2)C1=O + [H] (hydrogen atom)	114.2
C-H	CC#CC1CCC(c2[c]cc(Cl)cc2)C1=O + [H] (hydrogen atom)	112.4
C-H	CC#CC1[CH]CC(c2ccc(Cl)cc2)C1=O + [H] (hydrogen atom)	100.3
C-H	CC#CC1C[CH]C(c2ccc(Cl)cc2)C1=O + [H] (hydrogen atom)	99.0
C-Cl	CC#CC1CCC(c2cc[c]cc2)C1=O + [Cl] (chlorine atom)	97.2
C-C	CC#CC1CC[CH]C1=O + Clc1cc[c]cc1	94.7
C-H	[CH2]C#CC1CCC(c2ccc(Cl)cc2)C1=O + [H] (hydrogen atom)	90.8
C-H	CC#C[C]1CCC(c2ccc(Cl)cc2)C1=O + [H] (hydrogen atom)	80.6
C-H	CC#CC1CC[C](c2ccc(Cl)cc2)C1=O + [H] (hydrogen atom)	79.6

**O=C(O)CC1CC1C=CS**

bond	radicals formed	bond dissociation enthalpy (kcal/mol)
C-C	O=C(O)CC1[CH]C1 + [CH]=CS	111.9
C-O	O=[C]CC1CC1C=CS + [OH] (hydroxyl radical)	110.5
O-H	[O]C(=O)CC1CC1C=CS + [H] (hydrogen atom)	109.9
C-H	O=C(O)CC1[CH]C1C=CS + [H] (hydrogen atom)	109.8
C-H	O=C(O)C[C]1CC1C=CS + [H] (hydrogen atom)	107.6
C-H	O=C(O)CC1CC1[C]=CS + [H] (hydrogen atom)	107.2
C-H	O=C(O)CC1CC1C=[C]S + [H] (hydrogen atom)	105.9
C-C	[CH2]C(=O)O + SC=CC1[CH]C1	95.5
C-H	O=C(O)CC1C[C]1C=CS + [H] (hydrogen atom)	92.3
C-H	O=C(O)[CH]C1CC1C=CS + [H] (hydrogen atom)	90.2
C-C	O=[C]O + [CH2]C1CC1C=CS	89.8
C-S	[CH]=CC1CC1CC(=O)O + [SH] (sulfanyl radical)	88.6
S-H	O=C(O)CC1CC1C=C[S] + [H] (hydrogen atom)	78.5

**CCCSC(=O)Cc1ccccc1**

bond	radicals formed	bond dissociation enthalpy (kcal/mol)
C-H	CCCSC(=O)Cc1[c]cccc1 + [H] (hydrogen atom)	113.0
C-H	CCCSC(=O)Cc1cc[c]cc1 + [H] (hydrogen atom)	112.9
C-H	CCCSC(=O)Cc1c[c]ccc1 + [H] (hydrogen atom)	112.7
C-H	[CH2]CCSC(=O)Cc1ccccc1 + [H] (hydrogen atom)	101.8
C-C	[CH2]C(=O)SCCC + [c]1ccccc1 (phenyl radical)	97.8
C-H	C[CH]CSC(=O)Cc1ccccc1 + [H] (hydrogen atom)	97.5
C-H	CC[CH]SC(=O)Cc1ccccc1 + [H] (hydrogen atom)	95.6
C-C	[CH3] (methyl radical) + [CH2]CSC(=O)Cc1ccccc1	89.4
C-C	[CH2]C (ethyl radical) + [CH2]SC(=O)Cc1ccccc1	84.2
C-H	CCCSC(=O)[CH]c1ccccc1 + [H] (hydrogen atom)	83.8
C-S	[CH2]CC + O=C([S])Cc1ccccc1	78.7
C-S	CCC[S] + O=[C]Cc1ccccc1	76.8
C-C	CCCS[C]=O + [CH2]c1ccccc1 (benzyl radical)	70.6

**Oc1ccc(F)nn1**

bond	radicals formed	bond dissociation enthalpy (kcal/mol)
C-F	Oc1cc[c]nn1 + [F] (fluorine atom)	125.3
C-O	[OH] (hydroxyl radical) + Fc1cc[c]nn1	115.8
C-H	Oc1[c]cc(F)nn1 + [H] (hydrogen atom)	113.7
C-H	Oc1c[c]c(F)nn1 + [H] (hydrogen atom)	113.7
O-H	[O]c1ccc(F)nn1 + [H] (hydrogen atom)	99.2

**O=CCC(=O)OCS**

bond	radicals formed	bond dissociation enthalpy (kcal/mol)
C-O	O=[C]CC=O + [O]CS	99.5
C-H	O=CCC(=O)O[CH]S + [H] (hydrogen atom)	98.2
C-H	O=C[CH]C(=O)OCS + [H] (hydrogen atom)	93.0
C-H	O=[C]CC(=O)OCS + [H] (hydrogen atom)	89.9
S-H	O=CCC(=O)OC[S] + [H] (hydrogen atom)	87.8
C-C	[CH2]C=O + O=[C]OCS	85.1
C-O	[O]C(=O)CC=O + [CH2]S	84.7
C-C	[CH]=O (formyl radical) + [CH2]C(=O)OCS	77.5
C-S	[CH2]OC(=O)CC=O + [SH] (sulfanyl radical)	74.8

**CS(=O)c1nccc(-c2ccc([N+](=O)[O-])cc2)n1**

bond	radicals formed	bond dissociation enthalpy (kcal/mol)
C-H	CS(=O)c1nccc(-c2c[c]c([N+](=O)[O-])cc2)n1 + [H] (hydrogen atom)	115.8
C-C	CS(=O)c1n[c]ccn1 + O=[N+]([O-])c1cc[c]cc1	115.7
C-H	CS(=O)c1nc[c]c(-c2ccc([N+](=O)[O-])cc2)n1 + [H] (hydrogen atom)	113.4
C-H	CS(=O)c1nccc(-c2[c]cc([N+](=O)[O-])cc2)n1 + [H] (hydrogen atom)	112.2
C-H	CS(=O)c1n[c]cc(-c2ccc([N+](=O)[O-])cc2)n1 + [H] (hydrogen atom)	108.0
C-H	[CH2]S(=O)c1nccc(-c2ccc([N+](=O)[O-])cc2)n1 + [H] (hydrogen atom)	101.9
C-S	C[S]=O + O=[N+]([O-])c1ccc(-c2ccn[c]n2)cc1	59.4
C-S	[CH3] (methyl radical) + O=[S]c1nccc(-c2ccc([N+](=O)[O-])cc2)n1	51.7

**Sc1ccncc1C1CC1**

bond	radicals formed	bond dissociation enthalpy (kcal/mol)
C-C	Sc1[c]cncc1 + [CH]1CC1	113.8
C-H	Sc1[c]cncc1C1CC1 + [H] (hydrogen atom)	113.5
C-H	Sc1ccncc1C1[CH]C1 + [H] (hydrogen atom)	110.0
C-H	Sc1c[c]ncc1C1CC1 + [H] (hydrogen atom)	107.6
C-H	Sc1ccn[c]c1C1CC1 + [H] (hydrogen atom)	106.7
C-H	Sc1ccncc1[C]1CC1 + [H] (hydrogen atom)	97.5
C-S	[SH] (sulfanyl radical) + [c]1ccncc1C1CC1	87.5
S-H	[S]c1ccncc1C1CC1 + [H] (hydrogen atom)	84.8